Bond strengths (calculated, gas phase, 298.15 K, some bonds left out, machine-learned potential, ±0.02 eV):

N#CCc1ccn[nH]1

bond: radicals formed; bond dissociation enthalpy (eV)
C-H: N#CCc1[c]cn[nH]1 + [H]; 5.232
C-H: N#CCc1c[c]n[nH]1 + [H]; 5.100
C-C: [C]#N + [CH2]c1ccn[nH]1; 4.605
N-H: N#CCC1=CC=N[N]1 + [H]; 4.596
C-C: [CH2]C#N + [c]1ccn[nH]1; 4.412
C-H: N#C[CH]c1ccn[nH]1 + [H]; 3.529

C#CC(C)Cl

C-H: [C]#CC(C)Cl + [H]; 5.797
C-C: [C]#C + C[CH]Cl; 5.166
C-H: C#CC([CH2])Cl + [H]; 4.434
C-H: C#C[C](C)Cl + [H]; 3.717
C-C: C#C[CH]Cl + [CH3]; 3.395
C-Cl: C#C[CH]C + [Cl]; 3.056

O=[N+]([O-])c1ccccc1

C-H: O=[N+]([O-])c1[c]cccc1 + [H]; 5.011
C-H: O=[N+]([O-])c1c[c]ccc1 + [H]; 4.923
C-H: O=[N+]([O-])c1cc[c]cc1 + [H]; 4.916
C-N: O=[N+][O-] + [c]1ccccc1; 3.189

CSc1nc(F)cs1

C-F: CSc1n[c]cs1 + [F]; 5.507
C-H: CSc1nc(F)[c]s1 + [H]; 5.240
C-H: [CH2]Sc1nc(F)cs1 + [H]; 4.149
C-S: C[S] + Fc1cs[c]n1; 3.827
C-S: [CH3] + Fc1csc([S])n1; 2.909

CSC(C)CS

C-H: [CH2]C(CS)SC + [H]; 4.382
C-H: [CH2]SC(C)CS + [H]; 4.055
C-H: CSC(C)[CH]S + [H]; 3.986
C-H: CS[C](C)CS + [H]; 3.927
S-H: CSC(C)C[S] + [H]; 3.768
C-C: CS[CH]CS + [CH3]; 3.543
C-C: C[CH]SC + [CH2]S; 3.321
C-S: [CH2]C(C)SC + [SH]; 3.215
C-S: [CH3] + CC([S])CS; 3.198
C-S: C[S] + C[CH]CS; 3.080

C=CCC1=NCCO1

C-H: [CH]=CCC1=NCCO1 + [H]; 4.834
C-H: C=[C]CC1=NCCO1 + [H]; 4.729
C-H: C=CCC1=NC[CH]O1 + [H]; 4.140
C-C: [CH2]C=C + [C]1=NCCO1; 4.048
C-C: [CH]=C + [CH2]C1=NCCO1; 4.001
C-H: C=CCC1=N[CH]CO1 + [H]; 3.808